# Tautomers (computed, gas phase, 298.15 K, ±0.03 eV)

tautomer A: tautomer B | ΔH (A to B) (eV) | ΔG (A to B) (eV) | B at equilibrium (%)
CC(=O)c1cscc1C#N: C=C(O)c1cscc1C#N | 0.460 | 0.474 | <1
CC(=O)OCC=Cc1cccc(OC(C)=O)c1: C=C(O)Oc1cccc(C=CCOC(C)=O)c1 | 1.111 | 1.127 | <1
CC(=O)OCC=Cc1cccc(OC(C)=O)c1: C=C(O)OCC=Cc1cccc(OC(=C)O)c1 | 2.191 | 2.230 | <1
CC(=O)OCC=Cc1cccc(OC(C)=O)c1: C=C(O)OCC=Cc1cccc(OC(C)=O)c1 | 1.136 | 1.157 | <1
O=Cc1cccc(C(=O)CO)c1: O=Cc1cccc(C(O)C=O)c1 | 0.222 | 0.226 | <1
O=Cc1cccc(C(=O)CO)c1: O=Cc1cccc(C(O)=CO)c1 | 0.410 | 0.391 | <1
CC(=O)OC1CCN(N(C)C)C(=O)C1: C=C(O)OC1CCN(N(C)C)C(=O)C1 | 1.168 | 1.187 | <1
CC(=O)OC1CCN(N(C)C)C(=O)C1: CC(=O)OC1C=C(O)N(N(C)C)CC1 | 0.759 | 0.781 | <1
CC(=O)OC1CCN(N(C)C)C(=O)C1: C=C(O)OC1C=C(O)N(N(C)C)CC1 | 1.957 | 2.030 | <1